# Conformers, calculated (isolated molecules, atoms numbered as in the SMILES, hydrogens last, ±0.4 kJ/mol)

## CO[P@](C)(=O)OCCl

conformer,shape,ΔE (kJ/mol)
1,C1-O2-P3-C4 175°; O2-P3-O6-C7 153°; P3-O6-C7-Cl8 85°,0.0
2,C1-O2-P3-C4 167°; O2-P3-O6-C7 115°; P3-O6-C7-Cl8 -93°,1.1
3,C1-O2-P3-C4 87°; O2-P3-O6-C7 152°; P3-O6-C7-Cl8 85°,9.3
4,C1-O2-P3-C4 164°; O2-P3-O6-C7 -41°; P3-O6-C7-Cl8 -89°,12.8
5,C1-O2-P3-C4 105°; O2-P3-O6-C7 -22°; P3-O6-C7-Cl8 -81°,16.3

## CC[C@](CO[C@H](C)C(F)(F)F)(CC(N)=O)c1nc([N+](=O)[O-])no1

conformer,shape,ΔE (kJ/mol)
1,C1-C2-C3-C4 179°; C2-C3-C4-O5 162°; C3-C4-O5-C6 150°; C4-O5-C6-C7 -159°; O5-C6-C8-F9 -60°; hydrogen bond N14-H···N17 2.24 Å,0.0
2,C1-C2-C3-C4 -173°; C2-C3-C4-O5 -179°; C3-C4-O5-C6 139°; C4-O5-C6-C7 -156°; O5-C6-C8-F9 -58°,10.5
3,C1-C2-C3-C4 176°; C2-C3-C4-O5 -68°; C3-C4-O5-C6 -178°; C4-O5-C6-C7 -142°; O5-C6-C8-F9 60°,10.8
4,C1-C2-C3-C4 62°; C2-C3-C4-O5 58°; C3-C4-O5-C6 172°; C4-O5-C6-C7 -91°; O5-C6-C8-F9 -180°,17.3
5,C1-C2-C3-C4 61°; C2-C3-C4-O5 58°; C3-C4-O5-C6 176°; C4-O5-C6-C7 -101°; O5-C6-C8-F9 61°,17.3

## O=C(c1ccc2ccccc2c1)n1nnc(CO)n1

conformer,shape,ΔE (kJ/mol)
1,O1-C2-C3-C4 -20°; O1-C2-N13-N14 152°; N15-C16-C17-O18 -40°; C16-C17-O18-H29 47°,0.0
2,O1-C2-C3-C4 21°; O1-C2-N13-N14 25°; N15-C16-C17-O18 57°; C16-C17-O18-H29 -56°,1.1
3,O1-C2-C3-C4 150°; O1-C2-N13-N14 155°; N15-C16-C17-O18 49°; C16-C17-O18-H29 -54°,1.4
4,O1-C2-C3-C4 -152°; O1-C2-N13-N14 23°; N15-C16-C17-O18 55°; C16-C17-O18-H29 -56°,3.0
5,O1-C2-C3-C4 -152°; O1-C2-N13-N14 23°; N15-C16-C17-O18 46°; C16-C17-O18-H29 -51°,3.2

## CC(=O)O[C@H]1CC[C@H]1C(F)(F)F

conformer,shape,ΔE (kJ/mol)
1,C1-C2-O4-C5 179°; C2-O4-C5-C6 174°; C7-C8-C9-F10 168°,0.0
2,C1-C2-O4-C5 -180°; C2-O4-C5-C6 75°; C7-C8-C9-F10 -69°,4.1
3,C1-C2-O4-C5 180°; C2-O4-C5-C6 81°; C7-C8-C9-F10 44°,9.2
4,C1-C2-O4-C5 177°; C2-O4-C5-C6 172°; C7-C8-C9-F10 58°,11.1
5,C1-C2-O4-C5 -179°; C2-O4-C5-C6 -32°; C7-C8-C9-F10 52°,26.4

## CC(=O)O[C@H]1CC[C@@H]1C(F)(F)F

conformer,shape,ΔE (kJ/mol)
1,C1-C2-O4-C5 179°; C2-O4-C5-C6 77°; C7-C8-C9-F10 -173°,0.0
2,C1-C2-O4-C5 -180°; C2-O4-C5-C6 156°; C7-C8-C9-F10 -175°,3.4
3,C1-C2-O4-C5 -179°; C2-O4-C5-C6 -177°; C7-C8-C9-F10 -50°,10.5
4,C1-C2-O4-C5 -6°; C2-O4-C5-C6 154°; C7-C8-C9-F10 -175°,28.8

## C[C@]12CCc3nsnc3[C@H]1CC[C@@H](C(F)F)C2

conformer,shape,ΔE (kJ/mol)
1,C12-C13-C14-F15 69°,0.0
2,C12-C13-C14-F15 63°,10.4